Conformers, computed (isolated molecules, atoms numbered as in the SMILES, hydrogens last, ±0.4 kJ/mol)

CS(=O)(=O)[C@@H]1CS[C@@H](F)C1

conformer,shape,relative energy (kJ/mol)
1,C1-S2-C5-C6 -64°,0.0
2,C1-S2-C5-C6 -173°,0.2
3,C1-S2-C5-C6 67°,6.4
4,C1-S2-C5-C6 -154°,15.9
5,C1-S2-C5-C6 -26°,18.5

19
CS(=O)(=O)[C@@H]1CS[C@@H](F)C1 conformer 1, 0.0 kJ/mol
C 2.48 -0.11 0.96
S 0.79 -0.43 1.34
O 0.67 -1.82 1.67
O 0.33 0.57 2.25
C -0.05 -0.19 -0.22
C 0.04 1.24 -0.73
S -1.41 1.47 -1.82
C -2.18 -0.08 -1.34
F -1.95 -1.07 -2.30
C -1.54 -0.50 -0.04
H 2.82 -0.79 0.19
H 2.59 0.93 0.65
H 3.03 -0.28 1.88
H 0.39 -0.90 -0.92
H -0.03 1.95 0.10
H 0.95 1.42 -1.30
H -3.26 0.05 -1.28
H -1.72 -1.56 0.16
H -1.94 0.09 0.78

19
CS(=O)(=O)[C@@H]1CS[C@@H](F)C1 conformer 2, 0.2 kJ/mol
C 2.08 -1.38 0.53
S 0.82 -0.47 1.37
O -0.13 -1.41 1.89
O 1.46 0.46 2.25
C 0.03 0.47 0.08
C -0.98 1.41 0.72
S -2.15 1.85 -0.61
C -1.54 0.60 -1.75
F -0.69 1.15 -2.70
C -0.75 -0.39 -0.91
H 1.63 -2.07 -0.17
H 2.75 -0.68 0.03
H 2.62 -1.91 1.31
H 0.81 1.03 -0.42
H -1.53 0.92 1.52
H -0.51 2.31 1.11
H -2.37 0.15 -2.29
H -0.11 -0.99 -1.56
H -1.43 -1.05 -0.37

19
CS(=O)(=O)[C@@H]1CS[C@@H](F)C1 conformer 3, 6.4 kJ/mol
C -1.47 0.20 1.83
S -1.12 1.28 0.47
O -2.33 1.44 -0.28
O -0.42 2.42 0.99
C 0.03 0.39 -0.58
C -0.59 -0.83 -1.24
S 0.82 -1.87 -1.77
C 2.05 -0.85 -0.93
F 2.66 0.03 -1.81
C 1.31 -0.05 0.12
H -0.57 0.05 2.41
H -2.20 0.74 2.41
H -1.89 -0.73 1.47
H 0.27 1.14 -1.33
H -1.20 -1.41 -0.55
H -1.20 -0.56 -2.10
H 2.83 -1.49 -0.53
H 1.09 -0.70 0.96
H 1.91 0.79 0.46

19
CS(=O)(=O)[C@@H]1CS[C@@H](F)C1 conformer 4, 15.9 kJ/mol
C -0.44 -0.72 -2.43
S -0.84 0.39 -1.12
O -0.03 1.56 -1.29
O -2.27 0.50 -1.06
C -0.28 -0.51 0.34
C -1.05 -0.06 1.58
S -0.27 1.48 2.11
C 1.33 1.07 1.39
F 2.30 0.90 2.37
C 1.19 -0.24 0.62
H -0.70 -0.20 -3.35
H -1.03 -1.63 -2.33
H 0.62 -0.94 -2.42
H -0.48 -1.56 0.12
H -2.10 0.13 1.36
H -0.98 -0.83 2.35
H 1.66 1.90 0.77
H 1.80 -0.23 -0.28
H 1.57 -1.03 1.28

CS(=O)(=O)[C@@H]1CS[C@@H]2[C@H](CC[C@@H]2OC(F)(F)F)C1

conformer,shape,relative energy (kJ/mol)
1,C1-S2-C5-C6 -67°; C11-C12-O13-C14 100°; C12-O13-C14-F15 -177°; S2 on C5 equatorial; C12 on C8 equatorial; C10 on C9 equatorial,0.0
2,C1-S2-C5-C6 -171°; C11-C12-O13-C14 102°; C12-O13-C14-F15 63°; S2 on C5 equatorial; C12 on C8 equatorial; C10 on C9 equatorial,0.9
3,C1-S2-C5-C6 66°; C11-C12-O13-C14 103°; C12-O13-C14-F15 -176°; S2 on C5 equatorial; C12 on C8 equatorial; C10 on C9 equatorial,2.9

CS(=O)(=O)[C@@H]1CS[C@@H]2[C@H](CC[C@H]2OC(F)(F)F)C1

conformer,shape,relative energy (kJ/mol)
1,C1-S2-C5-C6 -65°; C11-C12-O13-C14 -90°; C12-O13-C14-F15 176°; S2 on C5 equatorial; C12 on C8 equatorial; C10 on C9 equatorial,0.0
2,C1-S2-C5-C6 -170°; C11-C12-O13-C14 -92°; C12-O13-C14-F15 -64°; S2 on C5 equatorial; C12 on C8 equatorial; C10 on C9 equatorial,1.3
3,C1-S2-C5-C6 65°; C11-C12-O13-C14 -91°; C12-O13-C14-F15 56°; S2 on C5 equatorial; C12 on C8 equatorial; C10 on C9 equatorial,1.8
4,C1-S2-C5-C6 -64°; C11-C12-O13-C14 -174°; C12-O13-C14-F15 164°; S2 on C5 equatorial; C12 on C8 equatorial; C10 on C9 equatorial,6.2
5,C1-S2-C5-C6 66°; C11-C12-O13-C14 -173°; C12-O13-C14-F15 164°; S2 on C5 equatorial; C12 on C8 equatorial; C10 on C9 equatorial,7.5

CS(=O)(=O)[C@@H]1CSC[C@@H](/C=N/O)C1

conformer,shape,relative energy (kJ/mol)
1,C1-S2-C5-C6 67°; C8-C9-C10-N11 137°; C10-N11-O12-H24 179°; S2 on C5 equatorial; C10 on C9 axial,0.0
2,C1-S2-C5-C6 77°; C8-C9-C10-N11 -118°; C10-N11-O12-H24 179°; S2 on C5 axial; C10 on C9 equatorial,6.0
3,C1-S2-C5-C6 72°; C8-C9-C10-N11 1°; C10-N11-O12-H24 180°; S2 on C5 axial; C10 on C9 equatorial,6.1
4,C1-S2-C5-C6 -153°; C8-C9-C10-N11 120°; C10-N11-O12-H24 -179°; S2 on C5 axial; C10 on C9 equatorial,7.0
5,C1-S2-C5-C6 -31°; C8-C9-C10-N11 6°; C10-N11-O12-H24 179°; S2 on C5 axial; C10 on C9 equatorial,10.9

CS(=O)(=O)[C@@H]1CSC[C@H](/C=N\O)C1

conformer,shape,relative energy (kJ/mol)
1,C1-S2-C5-C6 -171°; C8-C9-C10-N11 157°; C10-N11-O12-H24 -178°; S2 on C5 equatorial; C10 on C9 equatorial,0.0
2,C1-S2-C5-C6 -64°; C8-C9-C10-N11 78°; C10-N11-O12-H24 178°; S2 on C5 equatorial; C10 on C9 equatorial,0.3
3,C1-S2-C5-C6 -65°; C8-C9-C10-N11 154°; C10-N11-O12-H24 -180°; S2 on C5 equatorial; C10 on C9 equatorial,2.2
4,C1-S2-C5-C6 66°; C8-C9-C10-N11 78°; C10-N11-O12-H24 178°; S2 on C5 equatorial; C10 on C9 equatorial,2.7

CS(=O)(=O)[C@@H]1CSC[C@H]1OCc1ccccc1

conformer,shape,relative energy (kJ/mol)
1,C1-S2-C5-C6 -161°; C8-C9-O10-C11 -100°; C9-O10-C11-C12 64°; O10-C11-C12-C13 68°,0.0
2,C1-S2-C5-C6 -163°; C8-C9-O10-C11 -63°; C9-O10-C11-C12 -57°; O10-C11-C12-C13 137°,0.4
3,C1-S2-C5-C6 -160°; C8-C9-O10-C11 -77°; C9-O10-C11-C12 -146°; O10-C11-C12-C13 62°,1.6
4,C1-S2-C5-C6 -166°; C8-C9-O10-C11 -75°; C9-O10-C11-C12 -175°; O10-C11-C12-C13 -24°,4.6